Bonds broken and formed, calculated (gas phase, 298.15 K, bond dissociation enthalpies in kJ/mol, from a machine-learned potential, ±2 kJ/mol)

CC(CO)CC(F)(F)F + F (hydrogen fluoride) -> FCC(F)(F)F + CCCO (1-propanol): ΔH 77.6 kJ/mol
  broken: C-C in CC(CO)CC(F)(F)F 383.1, F-H in F (hydrogen fluoride) 570.3
  formed: C-F in FCC(F)(F)F 461.7, C-H in CCCO (1-propanol) 414.1